# Computed effects of one substituent (isolated molecules, 298.15 K, ±0.02 eV)

## Bond dissociation enthalpy

| substituent | molecule | product | bond dissociation enthalpy (eV) |
| --- | --- | --- | --- |
| ethynyl | C#CC1=CCCS1(=O)=O | C#CC1=C[CH]CS1(=O)=O + [H] | 3.538 |
| 4-(trifluoromethyl)phenyl | O=S1(=O)CCC=C1c1ccc(C(F)(F)F)cc1 | O=S1(=O)C[CH]C=C1c1ccc(C(F)(F)F)cc1 + [H] | 3.541 |
| dimethylamino | CN(C)C1=CCCS1(=O)=O | CN(C)C1=C[CH]CS1(=O)=O + [H] | 3.593 |
| carboxy | O=C(O)C1=CCCS1(=O)=O | O=C(O)C1=C[CH]CS1(=O)=O + [H] | 3.620 |
| dimethylphosphino | CP(C)C1=CCCS1(=O)=O | CP(C)C1=C[CH]CS1(=O)=O + [H] | 3.672 |
| trimethylsilyl | C[Si](C)(C)C1=CCCS1(=O)=O | C[Si](C)(C)C1=C[CH]CS1(=O)=O + [H] | 3.689 |
| methylsulfonyl | CS(=O)(=O)C1=CCCS1(=O)=O | CS(=O)(=O)C1=C[CH]CS1(=O)=O + [H] | 3.697 |
| H | O=S1(=O)C=CCC1 | O=S1(=O)C=C[CH]C1 + [H] | 3.709 |
| allyl | C=CCC1=CCCS1(=O)=O | C=CCC1=C[CH]CS1(=O)=O + [H] | 3.710 |
| methoxymethyl | COCC1=CCCS1(=O)=O | COCC1=C[CH]CS1(=O)=O + [H] | 3.712 |
| aminomethyl | NCC1=CCCS1(=O)=O | NCC1=C[CH]CS1(=O)=O + [H] | 3.717 |
| cyanomethyl | N#CCC1=CCCS1(=O)=O | N#CCC1=C[CH]CS1(=O)=O + [H] | 3.731 |

| substituent | molecule | product | bond dissociation enthalpy (eV) |
| --- | --- | --- | --- |
| acetamido | CC(=O)NCC(=O)CC(O)C=O | CC(=O)NCC(=O)C[CH]C=O + [OH] | 3.781 |
| 4-aminophenyl | Nc1ccc(CC(=O)CC(O)C=O)cc1 | Nc1ccc(CC(=O)C[CH]C=O)cc1 + [OH] | 3.785 |
| dimethylphosphino | CP(C)CC(=O)CC(O)C=O | CP(C)CC(=O)C[CH]C=O + [OH] | 3.808 |
| phenoxy | O=CC(O)CC(=O)COc1ccccc1 | O=C[CH]CC(=O)COc1ccccc1 + [OH] | 3.813 |
| chloromethyl | O=CC(O)CC(=O)CCCl | O=C[CH]CC(=O)CCCl + [OH] | 3.815 |
| H | CC(=O)CC(O)C=O | CC(=O)C[CH]C=O + [OH] | 3.816 |
| trimethylsilyl | C[Si](C)(C)CC(=O)CC(O)C=O | C[Si](C)(C)CC(=O)C[CH]C=O + [OH] | 3.879 |

## Deprotonation enthalpy

| substituent | molecule | product | deprotonation enthalpy (eV) |
| --- | --- | --- | --- |
| nitro | CC(C)(C)c1nc([N+](=O)[O-])c[nH]1 | CC(C)(C)c1nc([N+](=O)[O-])c[n-]1 | 14.196 |
| methylsulfonyl | CC(C)(C)c1nc(S(C)(=O)=O)c[nH]1 | CC(C)(C)c1nc(S(C)(=O)=O)c[n-]1 | 14.314 |
| formyl | CC(C)(C)c1nc(C=O)c[nH]1 | CC(C)(C)c1nc(C=O)c[n-]1 | 14.489 |
| acetyl | CC(=O)c1c[nH]c(C(C)(C)C)n1 | CC(=O)c1c[n-]c(C(C)(C)C)n1 | 14.569 |
| methoxycarbonyl | COC(=O)c1c[nH]c(C(C)(C)C)n1 | COC(=O)c1c[n-]c(C(C)(C)C)n1 | 14.623 |
| chloro | CC(C)(C)c1nc(Cl)c[nH]1 | CC(C)(C)c1nc(Cl)c[n-]1 | 14.719 |
| ethynyl | C#Cc1c[nH]c(C(C)(C)C)n1 | C#Cc1c[n-]c(C(C)(C)C)n1 | 14.723 |
| acetoxy | CC(=O)Oc1c[nH]c(C(C)(C)C)n1 | CC(=O)Oc1c[n-]c(C(C)(C)C)n1 | 14.754 |
| phenyl | CC(C)(C)c1nc(-c2ccccc2)c[nH]1 | CC(C)(C)c1nc(-c2ccccc2)c[n-]1 | 14.791 |
| hydroxymethyl | CC(C)(C)c1nc(CO)c[nH]1 | CC(C)(C)c1nc(CO)c[n-]1 | 14.870 |
| hydroxy | CC(C)(C)c1nc(O)c[nH]1 | CC(C)(C)c1nc(O)c[n-]1 | 15.063 |
| ethyl | CCc1c[nH]c(C(C)(C)C)n1 | CCc1c[n-]c(C(C)(C)C)n1 | 15.114 |